Geometry and vibrations (calculated, gas phase, Å, at the energy minimum)

O=C(O)[C@H]1CCN(Cc2ccccc2)C(=O)C1, C13H15NO3

32
O=C(O)[C@H]1CCN(Cc2ccccc2)C(=O)C1 C13H15NO3
C -2.483 0.829 -0.627
C -2.719 0.443 0.815
H -0.421 -2.097 1.088
H -2.457 -1.245 2.100
C -0.450 1.128 1.778
C -0.789 -1.127 0.748
C 1.644 0.789 -0.940
H -0.624 -1.090 -0.335
H -2.825 -1.693 0.433
C -2.267 -0.996 1.055
H 1.012 1.588 -0.576
C 2.773 -1.303 -0.579
C 1.453 -0.302 1.323
O 0.292 2.009 2.181
H 3.021 -2.135 0.069
H -3.017 0.385 -2.360
H -2.091 2.405 1.509
H 1.910 0.487 1.913
C -1.950 1.356 1.754
C 2.933 -0.211 -2.718
C 2.122 0.818 -2.244
H 1.865 1.646 -2.889
H -2.307 1.203 2.773
O -3.236 0.089 -1.468
C 1.970 -0.274 -0.096
O -1.717 1.671 -1.013
H 3.882 -2.077 -2.246
H 1.690 -1.266 1.779
H 3.304 -0.184 -3.733
N 0.014 -0.098 1.394
H -3.792 0.524 0.994
C 3.259 -1.272 -1.883

Frequencies (harmonic, cm-1): 23, 33, 45, 56, 82, 88, 170, 204, 239, 262, 301, 344, 371, 385, 410, 444, 483, 498, 547, 573, 598, 626, 630, 633, 704, 709, 723, 763, 766, 824, 848, 862, 898, 915, 932, 972, 983, 990, 1008, 1017, 1021, 1049, 1081, 1101, 1119, 1134, 1165, 1172, 1194, 1201, 1211, 1230, 1241, 1272, 1291, 1314, 1326, 1334, 1354, 1364, 1379, 1389, 1393, 1427, 1461, 1478, 1488, 1494, 1498, 1533, 1537, 1634, 1654, 1724, 1814, 3002, 3042, 3052, 3059, 3064, 3072, 3118, 3126, 3136, 3166, 3180, 3187, 3196, 3206, 3768
Zero-point energy: 696 kJ/mol
Entropy at 298.15 K (vibrations below 60 cm^-1 counted as 60): 512.9 J/(mol K)
Rotational constants (GHz): 0.755, 0.351, 0.306

O=C(O)[C@H]1CCN(O)C(=O)C1, C6H9NO4

20
O=C(O)[C@H]1CCN(O)C(=O)C1 C6H9NO4
H 1.816 1.378 0.300
H 1.858 1.305 -1.464
O 0.806 -2.840 1.260
C -1.152 1.415 -0.083
C 1.268 1.045 -0.587
O 0.201 3.132 -0.825
N 0.016 1.759 -0.673
C -1.346 -0.047 0.225
H -2.055 -0.108 1.048
H -1.816 -0.523 -0.637
C -0.037 -0.754 0.547
C 1.001 -0.447 -0.535
O -2.006 2.273 0.122
C -0.240 -2.244 0.652
H 0.619 -3.787 1.260
H 0.357 -0.408 1.506
H 0.625 -0.791 -1.500
H -0.666 3.465 -0.519
H 1.935 -0.967 -0.329
O -1.185 -2.856 0.231

Frequencies (harmonic, cm-1): 31, 77, 98, 161, 213, 238, 294, 341, 359, 406, 492, 518, 547, 595, 621, 644, 700, 736, 750, 842, 924, 952, 984, 1020, 1090, 1128, 1138, 1170, 1192, 1225, 1249, 1282, 1297, 1315, 1357, 1368, 1386, 1429, 1445, 1477, 1498, 1526, 1570, 1705, 1819, 3024, 3047, 3058, 3074, 3103, 3118, 3133, 3543, 3769
Zero-point energy: 419 kJ/mol
Entropy at 298.15 K (vibrations below 60 cm^-1 counted as 60): 416.1 J/(mol K)
Rotational constants (GHz): 2.434, 0.674, 0.560

O=C(O)[C@H]1CCN([N+](=O)[O-])C(=O)C1, C6H8N2O5

21
O=C(O)[C@H]1CCN([N+](=O)[O-])C(=O)C1 C6H8N2O5
H 0.373 -0.278 1.956
H 1.223 -1.654 1.268
C -0.115 1.107 -1.094
H -3.125 -2.788 0.673
H 0.133 0.596 -2.026
C 0.690 -0.740 1.019
H -2.010 0.149 -0.927
O 2.879 0.031 0.448
C 1.692 0.188 0.373
O 1.816 2.547 -2.001
H -1.452 0.897 0.573
H -0.266 -1.589 -0.725
O -2.489 -2.329 0.111
H -0.497 2.092 -1.345
C -1.137 0.321 -0.299
C -0.536 -1.006 0.160
O 2.866 2.653 -0.101
N 1.094 1.299 -0.280
N 2.013 2.232 -0.841
O -1.589 -1.929 2.125
C -1.561 -1.798 0.931

Frequencies (harmonic, cm-1): 32, 58, 78, 93, 147, 178, 232, 254, 271, 344, 392, 456, 493, 517, 590, 607, 626, 648, 679, 751, 784, 821, 846, 916, 944, 957, 1030, 1056, 1088, 1138, 1167, 1175, 1187, 1247, 1270, 1301, 1304, 1321, 1328, 1363, 1390, 1417, 1435, 1473, 1497, 1525, 1654, 1809, 1820, 3047, 3053, 3058, 3067, 3118, 3138, 3142, 3769
Zero-point energy: 413 kJ/mol
Entropy at 298.15 K (vibrations below 60 cm^-1 counted as 60): 450.5 J/(mol K)
Rotational constants (GHz): 1.961, 0.447, 0.388

O=C(O)N1CC[C@H](Cc2ccccc2)CC1=O, C13H15NO3

32
O=C(O)N1CC[C@H](Cc2ccccc2)CC1=O C13H15NO3
C -2.046 -0.803 0.359
O 4.729 0.593 -0.877
C -2.470 -1.649 -0.663
H -0.131 2.626 -0.899
O 2.240 3.604 0.019
C 4.060 1.558 -0.634
C -0.067 0.750 0.150
H -2.506 -1.279 -1.680
H 0.375 -1.091 -0.901
H 2.442 -0.536 0.188
C -2.013 -1.297 1.664
H 3.784 3.375 -0.252
C 2.160 0.037 -0.695
H -3.179 -3.603 -1.197
H 2.709 -0.378 -1.534
C 0.339 2.205 -0.004
H -2.362 -2.970 2.958
H -1.921 0.904 -0.924
C 0.666 -0.040 -0.917
O 4.542 2.768 -0.461
H -2.046 1.291 0.785
C -1.587 0.601 0.072
H 0.262 0.390 1.131
C 1.817 2.461 -0.159
C -2.810 -3.442 0.911
H 0.407 0.358 -1.903
N 2.636 1.422 -0.516
H -3.106 -4.459 1.124
C -2.391 -2.605 1.941
H 0.014 2.821 0.834
C -2.851 -2.961 -0.392
H -1.694 -0.649 2.471

Frequencies (harmonic, cm-1): 30, 34, 46, 76, 100, 127, 171, 205, 225, 258, 303, 351, 386, 405, 411, 476, 489, 493, 552, 568, 616, 628, 636, 664, 712, 758, 763, 790, 833, 833, 859, 879, 919, 929, 946, 954, 988, 1006, 1018, 1022, 1034, 1050, 1074, 1114, 1119, 1149, 1173, 1187, 1192, 1199, 1210, 1235, 1247, 1276, 1297, 1304, 1332, 1340, 1354, 1365, 1370, 1398, 1415, 1452, 1470, 1487, 1493, 1496, 1526, 1534, 1539, 1632, 1654, 1693, 1849, 3010, 3024, 3027, 3036, 3059, 3072, 3096, 3106, 3141, 3166, 3170, 3187, 3194, 3196, 3209
Zero-point energy: 696 kJ/mol
Entropy at 298.15 K (vibrations below 60 cm^-1 counted as 60): 506.6 J/(mol K)
Rotational constants (GHz): 1.206, 0.204, 0.189